Computed deprotonation enthalpies (gas phase, 298.15 K, ±0.5 kcal/mol)

O=C1CC(=O)N(C2CCC2)C(=O)N1

{"ion_formed": "O=c1[cH-]c(=O)n(C2CCC2)c(=O)[nH]1", "atom": "C", "deprotonation_enthalpy_kcal_per_mol": 326.0}
{"ion_formed": "O=C1CC(=O)N(C2CCC2)C(=O)[N-]1", "atom": "N", "deprotonation_enthalpy_kcal_per_mol": 335.3}

COCC=Cc1cccc(CN)c1

{"ion_formed": "COCC=Cc1cccc(C[NH-])c1", "atom": "N", "deprotonation_enthalpy_kcal_per_mol": 386.9}

CCC1CCN(O)C(=O)C1

{"ion_formed": "CCC1CCN([O-])C(=O)C1", "atom": "O", "deprotonation_enthalpy_kcal_per_mol": 362.5}
{"ion_formed": "CCC1[CH-]C(=O)N(O)CC1", "atom": "C", "deprotonation_enthalpy_kcal_per_mol": 364.9}

CCC(=O)N=[N+]=[N-]

{"ion_formed": "C[CH-]C(=O)N=[N+]=[N-]", "atom": "C", "deprotonation_enthalpy_kcal_per_mol": 357.6}

CC(C)(C)CC(=O)OCCc1ccccc1

{"ion_formed": "CC(C)(C)[CH-]C(=O)OCCc1ccccc1", "atom": "C", "deprotonation_enthalpy_kcal_per_mol": 366.3}

NC(=O)CC=CCC(F)(F)F

{"ion_formed": "NC(=O)[CH-]C=CCC(F)(F)F", "atom": "C", "deprotonation_enthalpy_kcal_per_mol": 353.3}
{"ion_formed": "[NH-]C(=O)CC=CCC(F)(F)F", "atom": "N", "deprotonation_enthalpy_kcal_per_mol": 353.5}

COC(=O)COC(=O)C(O)S(C)(=O)=O

{"ion_formed": "COC(=O)COC(=O)[C-](O)S(C)(=O)=O", "atom": "C", "deprotonation_enthalpy_kcal_per_mol": 345.0}
{"ion_formed": "[CH2-]S(=O)(=O)C(O)C(=O)OCC(=O)OC", "atom": "C", "deprotonation_enthalpy_kcal_per_mol": 352.7}
{"ion_formed": "COC(=O)[CH-]OC(=O)C(O)S(C)(=O)=O", "atom": "C", "deprotonation_enthalpy_kcal_per_mol": 355.2}

NC(=O)c1cc(C=O)n[nH]1

{"ion_formed": "NC(=O)c1cc(C=O)n[n-]1", "atom": "N", "deprotonation_enthalpy_kcal_per_mol": 328.4}
{"ion_formed": "[NH-]C(=O)c1cc(C=O)n[nH]1", "atom": "N", "deprotonation_enthalpy_kcal_per_mol": 341.0}

CC(=O)NC(C)OC(C)=O

{"ion_formed": "CC(=O)[N-]C(C)OC(C)=O", "atom": "N", "deprotonation_enthalpy_kcal_per_mol": 352.6}
{"ion_formed": "[CH2-]C(=O)OC(C)NC(C)=O", "atom": "C", "deprotonation_enthalpy_kcal_per_mol": 360.5}
{"ion_formed": "[CH2-]C(=O)NC(C)OC(C)=O", "atom": "C", "deprotonation_enthalpy_kcal_per_mol": 369.9}